## Computed bond lengths and angles (isolated molecules, atoms numbered as in the SMILES, hydrogens last)

### NS(=O)(=O)c1ccnc(Br)c1

bond: length (Å)
- N1-S2: 1.636
- S2=O3: 1.425
- S2=O4: 1.425
- S2-C5: 1.771
- C5:C6: 1.389
- C6:C7: 1.387
- C7:N8: 1.338
- N8:C9: 1.318
- C9-Br10: 1.889
- C9:C11: 1.392
- C11:C5: 1.385

angle: value (degrees)
- N1-S2-O3: 107.6
- N1-S2-O4: 107.6
- N1-S2-C5: 103.0
- O3-S2-O4: 122.9
- O3-S2-C5: 106.9
- O4-S2-C5: 107.1
- S2-C5-C6: 120.0
- S2-C5-C11: 119.6
- C6-C5-C11: 120.4
- C5-C6-C7: 117.4
- C6-C7-N8: 123.5
- C7-N8-C9: 117.2
- N8-C9-Br10: 116.7
- N8-C9-C11: 125.0

### CC[P@H]C(F)F

bond: length (Å)
- C1-C2: 1.526
- C2-P3: 1.845
- P3-C4: 1.864
- C4-F5: 1.365
- C4-F6: 1.364

angle: value (degrees)
- C1-C2-P3: 111.8
- C2-P3-C4: 100.0
- P3-C4-F5: 109.8
- P3-C4-F6: 113.6
- F5-C4-F6: 106.4